Geometry (calculated, gas phase, Å, at the energy minimum):

O=C(O)CCC(F)F, C4H6F2O2:

Rotational constants (GHz): 4.504, 0.922, 0.897

14
O=C(O)CCC(F)F C4H6F2O2
C 1.63 0.48 -1.15
O -1.75 -1.18 1.92
C -1.50 -0.30 0.92
H -2.67 -1.05 2.17
H 0.58 -0.24 1.30
H 0.03 1.60 -0.34
H -0.45 0.40 -1.52
F 2.49 0.71 -0.13
O -2.33 0.46 0.50
H 0.09 -1.44 0.12
F 1.89 -0.77 -1.61
C 0.21 0.58 -0.67
H 1.87 1.18 -1.95
C -0.08 -0.41 0.44

C[Si@@](C/C=C/C1(F)CCCCC1)(c1conn1)[C@@H](/C=N/O)C(=O)O, C15H22FN3O4Si:

Rotational constants (GHz): 0.370, 0.143, 0.129

46
C[Si@@](C/C=C/C1(F)CCCCC1)(c1conn1)[C@@H](/C=N/O)C(=O)O C15H22FN3O4Si
C -3.45 1.10 3.06
H 2.05 -3.90 -3.10
H 2.61 0.52 0.15
H -3.36 0.38 3.87
N -2.54 1.78 -0.80
H 1.03 2.93 1.62
C 1.73 -2.26 -0.88
C 0.77 0.76 2.40
C -2.22 3.56 0.41
H 0.10 -0.67 -3.46
H 3.57 -3.21 -3.66
H -2.76 -0.73 0.43
H -1.04 -0.18 -1.42
C -0.41 3.00 2.86
C -2.22 2.20 0.49
N -2.70 2.75 -1.58
H -3.50 2.10 3.49
O -1.23 3.64 3.47
F 1.74 0.00 -1.59
H -0.65 1.20 3.91
H -4.39 0.91 2.53
H 2.51 -0.98 -3.87
H -2.03 4.33 1.14
C -0.35 -0.79 -0.84
N 1.46 1.22 1.43
O 0.49 3.61 2.09
H -2.15 -1.45 1.91
O 2.53 0.38 1.10
H 1.61 -2.15 -4.81
O -2.50 3.95 -0.82
H 2.00 -1.94 0.13
C -1.92 -0.72 1.13
C 0.91 -1.17 -1.55
H 3.66 -1.73 -1.68
H 0.05 -1.70 0.99
C 2.99 -2.60 -1.67
H 1.10 -3.15 -0.79
C 2.65 -2.98 -3.11
C -0.66 -1.11 0.41
C -0.43 1.49 2.88
C 0.62 -1.52 -3.01
C 1.88 -1.87 -3.79
H 1.03 -0.20 2.85
H -0.07 -2.36 -3.01
Si -2.01 0.99 1.89
H 3.53 -3.41 -1.17

C[Si@@](C/C=C/C1(F)CCCCC1)(c1conn1)[C@@H](/C=N\O)C(=O)O, C15H22FN3O4Si:

Rotational constants (GHz): 0.422, 0.114, 0.111

46
C[Si@@](C/C=C/C1(F)CCCCC1)(c1conn1)[C@@H](/C=N\O)C(=O)O C15H22FN3O4Si
H 2.52 0.71 -1.98
C -3.37 -2.03 -1.58
O 1.37 3.48 2.94
C 1.91 -0.21 1.10
H -2.82 -3.94 -2.41
C 0.54 -0.81 1.03
Si 1.91 1.47 0.27
C 3.51 2.34 0.67
C 4.31 3.16 -0.06
H -0.98 -3.90 0.90
C 0.10 -1.56 0.02
N 5.21 2.89 1.93
O 5.36 3.54 0.65
O -0.67 3.39 -1.28
N 4.15 2.23 1.90
H -4.42 -3.91 -1.69
C -1.39 -3.57 -0.06
C 1.72 1.34 -1.57
C -1.31 -2.05 -0.11
H -1.26 3.62 -2.00
F -2.06 -1.56 0.97
C -2.81 -4.08 -0.26
H 1.76 2.32 -2.05
H -4.01 -1.64 -0.78
H -1.32 -1.80 -2.23
C 0.48 2.55 0.98
H -0.73 -3.97 -0.83
H 2.65 -0.82 0.57
H -1.39 1.33 1.08
N -1.44 2.44 -0.57
H 4.24 3.54 -1.07
H 2.25 -0.10 2.13
C -0.84 2.07 0.50
H -0.14 -0.54 1.82
H 0.76 0.89 -1.82
O 0.03 1.71 3.19
H -2.81 -5.17 -0.26
C -1.95 -1.51 -1.38
H -1.93 -0.42 -1.33
H 0.68 3.56 0.61
C -3.40 -3.55 -1.56
H 1.44 3.35 3.90
H -3.43 -3.76 0.57
C 0.57 2.51 2.47
H -3.77 -1.65 -2.52
H 0.77 -1.84 -0.79

C[Si@@](C/C=C/C1(F)CCCCC1)(c1conn1)[C@H](/C=N\O)C(=O)O, C15H22FN3O4Si:

Rotational constants (GHz): 0.305, 0.174, 0.145

46
C[Si@@](C/C=C/C1(F)CCCCC1)(c1conn1)[C@H](/C=N\O)C(=O)O C15H22FN3O4Si
N 3.21 -0.36 3.08
H 0.64 -1.86 1.79
N -0.45 1.27 2.72
C 1.48 -1.43 2.30
O -0.24 2.59 -1.10
H -2.14 -0.49 -3.19
H 1.43 2.83 1.61
C 1.06 -1.04 -0.89
C -1.93 -2.37 -2.15
H 4.17 2.16 1.73
H -1.13 -2.74 -2.80
C 2.13 0.00 -1.02
F -0.73 -2.93 -0.20
H -0.57 0.15 -1.49
H -4.04 0.10 0.05
C 0.70 2.80 -0.38
H 3.07 -0.45 -1.35
H -1.94 -0.91 0.97
H 1.36 -2.01 -0.52
C -2.77 -1.31 -2.85
C -3.86 -0.77 -1.92
H 4.87 1.04 0.57
H 1.86 0.76 -1.77
C -2.40 -1.30 0.06
O 0.65 1.67 3.50
Si 2.42 0.84 0.63
O 1.81 -1.97 3.47
H -1.04 1.24 0.82
C -3.25 -0.23 -0.63
H -2.56 -3.22 -1.88
H -2.65 0.65 -0.86
H -3.03 -2.14 0.34
H 1.41 4.07 -1.56
H 4.09 2.53 0.00
H -4.55 -1.58 -1.68
H -3.22 -1.74 -3.75
N 2.95 -1.23 3.94
C 2.33 -0.41 2.00
C -1.31 -1.84 -0.87
C -0.24 -0.82 -1.12
C 4.04 1.73 0.74
H -4.43 0.00 -2.43
H 0.37 1.44 4.39
C 1.00 2.12 0.91
C -0.23 1.51 1.49
O 1.67 3.69 -0.70

C[Si](C)(C)BCC(F)(F)F, C5H12BF3Si:

Rotational constants (GHz): 1.959, 0.611, 0.603

22
C[Si](C)(C)BCC(F)(F)F C5H12BF3Si
Si 0.40 0.64 -0.55
H 1.40 2.62 0.55
H 2.38 1.19 0.87
H 2.27 0.59 -2.19
H -1.85 1.26 0.32
H 0.43 -2.50 1.71
H 1.25 2.00 -2.45
C -1.34 1.32 -0.64
H -0.52 -3.16 0.41
B 0.57 -1.32 -0.09
H 0.72 0.42 -3.01
H -1.31 2.37 -0.94
H 1.51 -1.89 -0.56
C 1.36 1.55 0.79
H -1.95 0.79 -1.37
F -2.43 -1.40 0.60
H 0.88 1.44 1.76
F -2.03 -2.49 2.42
C -0.25 -2.22 0.90
C -1.49 -1.65 1.52
F -1.24 -0.50 2.16
C 1.24 0.94 -2.20

Cc1ccccc1Sc1cc(N)sc1F, C11H10FNS2:

Rotational constants (GHz): 0.921, 0.281, 0.256

25
Cc1ccccc1Sc1cc(N)sc1F C11H10FNS2
C 0.26 -2.87 0.60
C -1.19 1.17 -3.04
H -1.66 -0.52 1.95
N -0.75 -2.05 4.19
H -1.01 0.24 -3.60
H 1.26 -0.08 0.74
C -0.52 -1.76 0.51
C 1.66 2.74 -1.08
S 0.46 -3.44 2.22
H 2.64 1.96 0.66
H 0.51 3.26 -2.82
H -1.13 -2.88 4.62
C -1.01 -1.37 1.81
F 0.84 -3.52 -0.39
H -1.33 -1.26 4.42
C -0.13 1.39 -2.01
H -1.21 1.99 -3.75
C 0.67 2.53 -2.03
C -0.57 -2.17 2.81
S -0.94 -0.99 -1.00
C 1.09 0.65 -0.04
H 2.27 3.64 -1.13
C 0.09 0.45 -0.99
C 1.87 1.80 -0.08
H -2.18 1.08 -2.58